Conformers of COc1ccc(/C=C/C=C/c2ccncc2)cc1, calculated (gas phase, atoms numbered as in the SMILES, hydrogens last, from a machine-learned potential, ±0.1 kcal/mol):

| conformer | shape | ΔE (kcal/mol) |
| --- | --- | --- |
| 1 | C1-O2-C3-C4 179°; C5-C6-C7-C8 2°; C7-C8-C9-C10 180°; C9-C10-C11-C12 177° | 0.00 |
| 2 | C1-O2-C3-C4 -180°; C5-C6-C7-C8 180°; C7-C8-C9-C10 -180°; C9-C10-C11-C12 -1° | 0.19 |